# Electron affinities of radicals, calculated (gas phase, 298.15 K, ±2 kJ/mol)

radical	anion	electron affinity (kJ/mol)
[O]Cc1coc(C(=O)O)n1	O=C(O)c1nc(C[O-])co1	258.6
O=C(O)c1coc([S])n1	O=C(O)c1coc([S-])n1	331.1
[O]C(=O)c1cocn1	O=C([O-])c1cocn1	356.0
[O]C(=O)c1coc(S)n1	O=C([O-])c1coc(S)n1	364.2
[O]C(=O)c1nc(CO)co1	O=C([O-])c1nc(CO)co1	392.5